Conformers, calculated (isolated molecules, atoms numbered as in the SMILES, hydrogens last, ±0.004 eV)

**CS(=O)(=O)/C=C/OCCC#N**

{"conformer": "1", "shape": "C1-S2-C5-C6 -111°; C5-C6-O7-C8 1°; C6-O7-C8-C9 178°; O7-C8-C9-C10 179°", "relative_energy_ev": 0.000}
{"conformer": "2", "shape": "C1-S2-C5-C6 -109°; C5-C6-O7-C8 0°; C6-O7-C8-C9 -177°; O7-C8-C9-C10 66°", "relative_energy_ev": 0.010}
{"conformer": "3", "shape": "C1-S2-C5-C6 -110°; C5-C6-O7-C8 1°; C6-O7-C8-C9 179°; O7-C8-C9-C10 -66°", "relative_energy_ev": 0.031}
{"conformer": "4", "shape": "C1-S2-C5-C6 111°; C5-C6-O7-C8 -2°; C6-O7-C8-C9 -80°; O7-C8-C9-C10 180°", "relative_energy_ev": 0.040}
{"conformer": "5", "shape": "C1-S2-C5-C6 -108°; C5-C6-O7-C8 1°; C6-O7-C8-C9 -94°; O7-C8-C9-C10 71°", "relative_energy_ev": 0.043}

**CS(=O)(=O)/C=C\OCCC#N**

{"conformer": "1", "shape": "C1-S2-C5-C6 -69°; C5-C6-O7-C8 -138°; C6-O7-C8-C9 79°; O7-C8-C9-C10 178°", "relative_energy_ev": 0.000}
{"conformer": "2", "shape": "C1-S2-C5-C6 -69°; C5-C6-O7-C8 -139°; C6-O7-C8-C9 72°; O7-C8-C9-C10 -80°", "relative_energy_ev": 0.009}
{"conformer": "3", "shape": "C1-S2-C5-C6 -64°; C5-C6-O7-C8 -176°; C6-O7-C8-C9 -171°; O7-C8-C9-C10 61°", "relative_energy_ev": 0.018}
{"conformer": "4", "shape": "C1-S2-C5-C6 -66°; C5-C6-O7-C8 -161°; C6-O7-C8-C9 -176°; O7-C8-C9-C10 179°", "relative_energy_ev": 0.048}

**CSC/C(=N/O)SC**

{"conformer": "1", "shape": "C1-S2-C3-C4 73°; S2-C3-C4-N5 -100°; C4-N5-O6-H14 176°; C3-C4-S7-C8 -135°", "relative_energy_ev": 0.000}
{"conformer": "2", "shape": "C1-S2-C3-C4 -68°; S2-C3-C4-N5 108°; C4-N5-O6-H14 -9°; C3-C4-S7-C8 102°", "relative_energy_ev": 0.027}
{"conformer": "3", "shape": "C1-S2-C3-C4 -97°; S2-C3-C4-N5 -107°; C4-N5-O6-H14 178°; C3-C4-S7-C8 -136°", "relative_energy_ev": 0.053}
{"conformer": "4", "shape": "C1-S2-C3-C4 -71°; S2-C3-C4-N5 106°; C4-N5-O6-H14 10°; C3-C4-S7-C8 -107°", "relative_energy_ev": 0.064}
{"conformer": "5", "shape": "C1-S2-C3-C4 -96°; S2-C3-C4-N5 -117°; C4-N5-O6-H14 9°; C3-C4-S7-C8 -103°", "relative_energy_ev": 0.114}

**CC(=O)C(=O)Cc1ccc(C(F)(F)F)cc1**

{"conformer": "1", "shape": "C1-C2-C4-O5 9°; C2-C4-C6-C7 81°; C4-C6-C7-C8 -97°; C9-C10-C11-F12 147°", "relative_energy_ev": 0.000}
{"conformer": "2", "shape": "C1-C2-C4-O5 9°; C2-C4-C6-C7 79°; C4-C6-C7-C8 -100°; C9-C10-C11-F12 -76°", "relative_energy_ev": 0.000}
{"conformer": "3", "shape": "C1-C2-C4-O5 9°; C2-C4-C6-C7 80°; C4-C6-C7-C8 76°; C9-C10-C11-F12 -78°", "relative_energy_ev": 0.000}
{"conformer": "4", "shape": "C1-C2-C4-O5 -12°; C2-C4-C6-C7 -78°; C4-C6-C7-C8 -79°; C9-C10-C11-F12 -32°", "relative_energy_ev": 0.000}
{"conformer": "5", "shape": "C1-C2-C4-O5 -3°; C2-C4-C6-C7 -80°; C4-C6-C7-C8 103°; C9-C10-C11-F12 -79°", "relative_energy_ev": 0.003}

**C#CCN(C=O)CCCO**

{"conformer": "1", "shape": "C2-C3-N4-C5 113°; C3-N4-C5-O6 178°; C3-N4-C7-C8 -86°; N4-C7-C8-C9 -63°; C7-C8-C9-O10 -58°; hydrogen bond O10-H···O6 1.95 Å", "relative_energy_ev": 0.000}
{"conformer": "2", "shape": "C2-C3-N4-C5 -99°; C3-N4-C5-O6 176°; C3-N4-C7-C8 -84°; N4-C7-C8-C9 -60°; C7-C8-C9-O10 -59°; hydrogen bond O10-H···O6 1.93 Å", "relative_energy_ev": 0.018}
{"conformer": "3", "shape": "C2-C3-N4-C5 -94°; C3-N4-C5-O6 0°; C3-N4-C7-C8 -73°; N4-C7-C8-C9 -58°; C7-C8-C9-O10 -58°", "relative_energy_ev": 0.131}
{"conformer": "4", "shape": "C2-C3-N4-C5 95°; C3-N4-C5-O6 1°; C3-N4-C7-C8 73°; N4-C7-C8-C9 59°; C7-C8-C9-O10 57°", "relative_energy_ev": 0.171}
{"conformer": "5", "shape": "C2-C3-N4-C5 -106°; C3-N4-C5-O6 -4°; C3-N4-C7-C8 102°; N4-C7-C8-C9 -56°; C7-C8-C9-O10 -57°", "relative_energy_ev": 0.193}

**N#C[C@](O)(Br)C[N+](=O)[O-]**

{"conformer": "1", "shape": "C2-C3-O4-H10 167°; C2-C3-C6-N7 175°; C3-C6-N7-O8 -139°; hydrogen bond O4-H···O9 1.92 Å", "relative_energy_ev": 0.000}
{"conformer": "2", "shape": "C2-C3-O4-H10 70°; C2-C3-C6-N7 -62°; C3-C6-N7-O8 -27°; hydrogen bond O4-H···O8 1.98 Å", "relative_energy_ev": 0.095}
{"conformer": "3", "shape": "C2-C3-O4-H10 -43°; C2-C3-C6-N7 -68°; C3-C6-N7-O8 -148°", "relative_energy_ev": 0.105}
{"conformer": "4", "shape": "C2-C3-O4-H10 -62°; C2-C3-C6-N7 179°; C3-C6-N7-O8 -91°", "relative_energy_ev": 0.192}